Vibrations, calculated (isolated molecules, harmonic):

**CNC(=O)CC(N)=O, C4H8N2O2**

Harmonic vibrations (cm^-1): 42, 44, 60, 154, 217, 291, 373, 400, 418, 443, 530, 588, 640, 711, 770, 894, 927, 966, 1088, 1137, 1162, 1182, 1207, 1264, 1357, 1380, 1459, 1464, 1491, 1520, 1572, 1622, 1729, 1769, 3057, 3065, 3128, 3139, 3160, 3537, 3675, 3706
Zero-point energy: 343 kJ/mol
Entropy at 298.15 K (vibrations below 60 cm^-1 counted as 60): 395.8 J/(mol K)
Rotational constants (GHz): 4.720, 1.144, 0.994

**Cl[N@@]1C[C@@H]1C1CCC1, C6H10ClN**

Harmonic vibrations (cm^-1): 83, 92, 146, 219, 293, 346, 442, 513, 615, 659, 745, 787, 828, 903, 915, 935, 945, 966, 991, 1053, 1077, 1123, 1128, 1155, 1162, 1210, 1240, 1259, 1264, 1266, 1280, 1290, 1379, 1421, 1482, 1490, 1495, 1518, 3052, 3064, 3066, 3071, 3120, 3126, 3137, 3139, 3159, 3238
Zero-point energy: 400 kJ/mol
Entropy at 298.15 K (vibrations below 60 cm^-1 counted as 60): 370.6 J/(mol K)
Rotational constants (GHz): 3.906, 0.948, 0.864

**Cl[N@@]1C[C@H]1C1CCC1, C6H10ClN**

Harmonic vibrations (cm^-1): 61, 119, 140, 214, 310, 363, 415, 518, 590, 631, 754, 788, 841, 874, 916, 938, 956, 972, 1001, 1051, 1080, 1101, 1121, 1167, 1207, 1212, 1245, 1259, 1260, 1269, 1274, 1288, 1328, 1447, 1484, 1492, 1498, 1519, 3056, 3060, 3071, 3088, 3118, 3125, 3134, 3135, 3139, 3232
Zero-point energy: 400 kJ/mol
Entropy at 298.15 K (vibrations below 60 cm^-1 counted as 60): 371.4 J/(mol K)
Rotational constants (GHz): 3.302, 1.098, 0.909

**C#CC/N=C\CSC, C6H9NS**

Harmonic vibrations (cm^-1): 53, 56, 94, 146, 199, 210, 269, 302, 328, 443, 523, 619, 648, 665, 719, 767, 848, 903, 943, 981, 994, 1016, 1022, 1068, 1203, 1244, 1259, 1355, 1359, 1405, 1461, 1478, 1493, 1510, 1706, 2176, 3032, 3038, 3070, 3103, 3112, 3125, 3137, 3146, 3463
Zero-point energy: 357 kJ/mol
Entropy at 298.15 K (vibrations below 60 cm^-1 counted as 60): 408.2 J/(mol K)
Rotational constants (GHz): 3.239, 0.896, 0.855

**Cc1cc(F)cc(OC(F)(F)F)c1NC(=O)c1ncc[nH]1, C12H9F4N3O2**

Harmonic vibrations (cm^-1): 25, 34, 40, 49, 72, 88, 108, 137, 147, 177, 203, 219, 249, 259, 293, 304, 337, 367, 405, 456, 491, 513, 525, 543, 561, 592, 602, 610, 619, 643, 665, 671, 675, 703, 763, 766, 789, 808, 868, 881, 882, 896, 902, 935, 995, 1004, 1020, 1066, 1083, 1097, 1121, 1155, 1172, 1198, 1218, 1226, 1249, 1270, 1303, 1309, 1325, 1370, 1414, 1418, 1460, 1480, 1484, 1502, 1504, 1529, 1554, 1591, 1649, 1671, 1750, 3049, 3123, 3138, 3207, 3237, 3265, 3290, 3562, 3655
Zero-point energy: 548 kJ/mol
Entropy at 298.15 K (vibrations below 60 cm^-1 counted as 60): 576.2 J/(mol K)
Rotational constants (GHz): 0.470, 0.223, 0.165

**CC(C)(NO)c1cccc(NN)c1, C9H15N3O**

Harmonic vibrations (cm^-1): 35, 79, 108, 143, 164, 214, 228, 239, 265, 286, 302, 309, 347, 362, 368, 445, 463, 471, 536, 550, 554, 652, 664, 716, 721, 797, 835, 890, 892, 903, 939, 944, 977, 984, 991, 1011, 1029, 1048, 1106, 1127, 1175, 1195, 1219, 1235, 1274, 1302, 1326, 1331, 1362, 1373, 1397, 1416, 1454, 1484, 1490, 1497, 1508, 1511, 1524, 1544, 1642, 1657, 1694, 3033, 3040, 3109, 3114, 3137, 3146, 3172, 3192, 3201, 3219, 3442, 3470, 3559, 3598, 3833
Zero-point energy: 631 kJ/mol
Entropy at 298.15 K (vibrations below 60 cm^-1 counted as 60): 469.4 J/(mol K)
Rotational constants (GHz): 1.179, 0.561, 0.465